**Proton affinities (computed, isolated molecules, 298.15 K, ±2 kJ/mol)**

N#CC1CCCC1Cc1ccccc1:

ion formed,atom,proton affinity (kJ/mol)
[NH+]#CC1CCCC1Cc1ccccc1,N,844

N#CC1CCCC1Cl:

ion formed,atom,proton affinity (kJ/mol)
[NH+]#CC1CCCC1Cl,N,803